**Conformers (computed, gas phase, atoms numbered as in the SMILES, hydrogens last, ±0.4 kJ/mol)**

CC(C)(C)c1cc(NS(=O)(=O)c2cccnn2)ccn1

{"conformer": "1", "shape": "C1-C2-C5-C6 -1°; C6-C7-N8-S9 -118°; C7-N8-S9-O10 -57°; N8-S9-C12-C13 -136°", "energy_above_the_lowest_kj_per_mol": 0.0}
{"conformer": "2", "shape": "C1-C2-C5-C6 0°; C6-C7-N8-S9 120°; C7-N8-S9-O10 55°; N8-S9-C12-C13 138°", "energy_above_the_lowest_kj_per_mol": 0.0}
{"conformer": "3", "shape": "C1-C2-C5-C6 -58°; C6-C7-N8-S9 58°; C7-N8-S9-O10 171°; N8-S9-C12-C13 -133°", "energy_above_the_lowest_kj_per_mol": 3.9}
{"conformer": "4", "shape": "C1-C2-C5-C6 -179°; C6-C7-N8-S9 48°; C7-N8-S9-O10 168°; N8-S9-C12-C13 -134°", "energy_above_the_lowest_kj_per_mol": 4.0}
{"conformer": "5", "shape": "C1-C2-C5-C6 -179°; C6-C7-N8-S9 62°; C7-N8-S9-O10 173°; N8-S9-C12-C13 -134°", "energy_above_the_lowest_kj_per_mol": 4.1}

O=C(CCO)/N=C/c1ccc(C(F)(F)F)cc1

{"conformer": "1", "shape": "O1-C2-C3-C4 6°; C2-C3-C4-O5 -64°; C3-C4-O5-H22 66°; O1-C2-N6-C7 -45°; N6-C7-C8-C9 -179°; hydrogen bond O5-H···O1 2.17 Å", "energy_above_the_lowest_kj_per_mol": 0.0}
{"conformer": "2", "shape": "O1-C2-C3-C4 3°; C2-C3-C4-O5 -63°; C3-C4-O5-H22 67°; O1-C2-N6-C7 3°; N6-C7-C8-C9 -1°; hydrogen bond O5-H···O1 2.20 Å", "energy_above_the_lowest_kj_per_mol": 3.8}
{"conformer": "3", "shape": "O1-C2-C3-C4 120°; C2-C3-C4-O5 72°; C3-C4-O5-H22 -50°; O1-C2-N6-C7 39°; N6-C7-C8-C9 179°; hydrogen bond O5-H···N6 2.04 Å", "energy_above_the_lowest_kj_per_mol": 4.5}
{"conformer": "4", "shape": "O1-C2-C3-C4 33°; C2-C3-C4-O5 70°; C3-C4-O5-H22 -163°; O1-C2-N6-C7 -52°; N6-C7-C8-C9 -1°", "energy_above_the_lowest_kj_per_mol": 9.2}
{"conformer": "5", "shape": "O1-C2-C3-C4 0°; C2-C3-C4-O5 -180°; C3-C4-O5-H22 -178°; O1-C2-N6-C7 2°; N6-C7-C8-C9 179°", "energy_above_the_lowest_kj_per_mol": 13.7}

O=C(CCO)/N=C\c1ccc(C(F)(F)F)cc1

{"conformer": "1", "shape": "O1-C2-C3-C4 8°; C2-C3-C4-O5 58°; C3-C4-O5-H22 -74°; O1-C2-N6-C7 -88°; N6-C7-C8-C9 175°; hydrogen bond O5-H···O1 2.19 Å", "energy_above_the_lowest_kj_per_mol": 0.0}
{"conformer": "2", "shape": "O1-C2-C3-C4 -1°; C2-C3-C4-O5 -59°; C3-C4-O5-H22 71°; O1-C2-N6-C7 97°; N6-C7-C8-C9 168°; hydrogen bond O5-H···O1 2.15 Å", "energy_above_the_lowest_kj_per_mol": 0.4}
{"conformer": "3", "shape": "O1-C2-C3-C4 0°; C2-C3-C4-O5 -60°; C3-C4-O5-H22 70°; O1-C2-N6-C7 102°; N6-C7-C8-C9 159°; hydrogen bond O5-H···O1 2.16 Å", "energy_above_the_lowest_kj_per_mol": 0.8}
{"conformer": "4", "shape": "O1-C2-C3-C4 8°; C2-C3-C4-O5 -64°; C3-C4-O5-H22 65°; O1-C2-N6-C7 -96°; N6-C7-C8-C9 24°; hydrogen bond O5-H···O1 2.15 Å", "energy_above_the_lowest_kj_per_mol": 2.0}

NCC(=O)/C=C(/O)C1CCC1

{"conformer": "1", "shape": "H12-N1-C2-C3 -65°; N1-C2-C3-O4 -4°; C2-C3-C5-C6 175°; C5-C6-O7-H17 -1°; C5-C6-C8-C9 125°", "energy_above_the_lowest_kj_per_mol": 0.0}
{"conformer": "2", "shape": "H12-N1-C2-C3 57°; N1-C2-C3-O4 1°; C2-C3-C5-C6 176°; C5-C6-O7-H17 177°; C5-C6-C8-C9 80°", "energy_above_the_lowest_kj_per_mol": 3.0}
{"conformer": "3", "shape": "H12-N1-C2-C3 -74°; N1-C2-C3-O4 151°; C2-C3-C5-C6 178°; C5-C6-O7-H17 -1°; C5-C6-C8-C9 -134°", "energy_above_the_lowest_kj_per_mol": 6.9}
{"conformer": "4", "shape": "H12-N1-C2-C3 -167°; N1-C2-C3-O4 -149°; C2-C3-C5-C6 172°; C5-C6-O7-H17 -2°; C5-C6-C8-C9 110°", "energy_above_the_lowest_kj_per_mol": 7.4}

NCC(=O)/C=C(\O)C1CCC1

{"conformer": "1", "shape": "H12-N1-C2-C3 55°; N1-C2-C3-O4 -2°; C2-C3-C5-C6 -180°; C5-C6-O7-H17 0°; C5-C6-C8-C9 129°; hydrogen bond O7-H···O4 1.66 Å", "energy_above_the_lowest_kj_per_mol": 0.0}
{"conformer": "2", "shape": "H12-N1-C2-C3 -60°; N1-C2-C3-O4 -3°; C2-C3-C5-C6 -179°; C5-C6-O7-H17 0°; C5-C6-C8-C9 10°; hydrogen bond O7-H···O4 1.67 Å", "energy_above_the_lowest_kj_per_mol": 2.6}
{"conformer": "3", "shape": "H12-N1-C2-C3 147°; N1-C2-C3-O4 -15°; C2-C3-C5-C6 179°; C5-C6-O7-H17 0°; C5-C6-C8-C9 131°; hydrogen bond O7-H···O4 1.66 Å", "energy_above_the_lowest_kj_per_mol": 3.7}
{"conformer": "4", "shape": "H12-N1-C2-C3 -62°; N1-C2-C3-O4 -7°; C2-C3-C5-C6 179°; C5-C6-O7-H17 0°; C5-C6-C8-C9 130°; hydrogen bond O7-H···O4 1.65 Å", "energy_above_the_lowest_kj_per_mol": 4.1}
{"conformer": "5", "shape": "H12-N1-C2-C3 -58°; N1-C2-C3-O4 -2°; C2-C3-C5-C6 180°; C5-C6-O7-H17 0°; C5-C6-C8-C9 0°; hydrogen bond O7-H···O4 1.66 Å", "energy_above_the_lowest_kj_per_mol": 6.7}

NCCSCCO

{"conformer": "1", "shape": "H8-N1-C2-C3 172°; N1-C2-C3-S4 60°; C2-C3-S4-C5 -98°; C3-S4-C5-C6 -79°; S4-C5-C6-O7 -58°", "energy_above_the_lowest_kj_per_mol": 0.0}
{"conformer": "2", "shape": "H8-N1-C2-C3 177°; N1-C2-C3-S4 69°; C2-C3-S4-C5 -170°; C3-S4-C5-C6 75°; S4-C5-C6-O7 58°", "energy_above_the_lowest_kj_per_mol": 3.2}
{"conformer": "3", "shape": "H8-N1-C2-C3 -56°; N1-C2-C3-S4 64°; C2-C3-S4-C5 -173°; C3-S4-C5-C6 -73°; S4-C5-C6-O7 -58°", "energy_above_the_lowest_kj_per_mol": 3.5}
{"conformer": "4", "shape": "H8-N1-C2-C3 -57°; N1-C2-C3-S4 -64°; C2-C3-S4-C5 -173°; C3-S4-C5-C6 -71°; S4-C5-C6-O7 -57°", "energy_above_the_lowest_kj_per_mol": 4.2}
{"conformer": "5", "shape": "H8-N1-C2-C3 171°; N1-C2-C3-S4 179°; C2-C3-S4-C5 172°; C3-S4-C5-C6 72°; S4-C5-C6-O7 57°", "energy_above_the_lowest_kj_per_mol": 5.4}

18
NCCSCCO conformer 1, 0.0 kJ/mol
N 0.3876 0.2734 -2.2969
C 1.5449 0.6506 -1.4909
C 1.2056 0.6011 -0.0119
S 0.6894 -1.0497 0.5406
C -1.1160 -0.8710 0.4894
C -1.6481 -0.1156 1.6938
O -1.3034 -0.7426 2.9100
H 0.5787 0.4343 -3.2763
H 0.2272 -0.7219 -2.1946
H 2.4243 0.0232 -1.6735
H 1.8163 1.6770 -1.7434
H 0.4029 1.3010 0.2176
H 2.0767 0.8756 0.5812
H -1.3967 -0.3808 -0.4417
H -1.5079 -1.8877 0.4905
H -1.2926 0.9200 1.6737
H -2.7367 -0.0932 1.6542
H -0.3523 -0.8938 2.8782

18
NCCSCCO conformer 2, 3.2 kJ/mol
N -0.2806 -1.9948 1.6549
C -1.1989 -1.8915 0.5255
C -1.0475 -0.5422 -0.1538
S 0.5573 -0.4635 -0.9927
C 0.6119 1.2907 -1.4277
C 0.9115 2.1853 -0.2368
O 2.1357 1.8528 0.3786
H -0.4098 -2.8749 2.1343
H 0.6764 -1.9755 1.3271
H -1.0760 -2.6847 -0.2216
H -2.2159 -1.9641 0.9115
H -1.8330 -0.3991 -0.8955
H -1.1075 0.2439 0.5972
H -0.3288 1.5704 -1.9040
H 1.4102 1.3790 -2.1636
H 1.0053 3.2165 -0.5758
H 0.0880 2.1448 0.4829
H 2.1018 0.9070 0.5594

18
NCCSCCO conformer 3, 3.5 kJ/mol
N -1.8732 -2.0880 -1.4227
C -1.7136 -0.6428 -1.4261
C -0.9315 -0.0467 -0.2569
S 0.7824 -0.6281 -0.3097
C 1.3963 0.0335 1.2569
C 1.5892 1.5398 1.2180
O 2.4752 1.9324 0.1936
H -0.9706 -2.5427 -1.3741
H -2.3887 -2.3825 -0.6035
H -1.2326 -0.3533 -2.3616
H -2.7068 -0.1928 -1.4328
H -0.9552 1.0417 -0.3128
H -1.3740 -0.3589 0.6915
H 2.3547 -0.4569 1.4236
H 0.7150 -0.2549 2.0584
H 0.6208 2.0392 1.1117
H 2.0321 1.8725 2.1562
H 2.1805 1.4884 -0.6095

18
NCCSCCO conformer 4, 4.2 kJ/mol
N -0.4989 -2.5534 -1.3674
C -0.9734 -1.2384 -1.7703
C -0.3956 -0.0506 -1.0043
S -0.8871 -0.1484 0.7355
C -0.2791 1.4452 1.3352
C 1.2368 1.5062 1.4152
O 1.7668 0.4840 2.2292
H 0.5093 -2.6022 -1.4364
H -0.7324 -2.7343 -0.4001
H -0.7418 -1.1035 -2.8275
H -2.0598 -1.2274 -1.6788
H -0.7803 0.8841 -1.4163
H 0.6920 -0.0475 -1.0877
H -0.7084 1.5573 2.3302
H -0.6687 2.2398 0.6977
H 1.6653 1.4671 0.4085
H 1.5363 2.4520 1.8651
H 1.3190 -0.3301 1.9723